Calculated reaction enthalpies from bond strengths (gas phase, 298.15 K, bond dissociation enthalpies in kJ/mol, ±2 kJ/mol):

CC(=O)OCNC(=O)CCc1ccccc1 + Br -> CC(=O)OCNC(=O)CBr + Cc1ccccc1
Broken: C-C in CC(=O)OCNC(=O)CCc1ccccc1 320, Br-H in Br 365
Formed: C-Br in CC(=O)OCNC(=O)CBr 274, C-H in Cc1ccccc1 375
ΔH = 685 - 649 = 36 kJ/mol

CC(=O)OCNC(=O)CF + S -> O=C(CF)NCS + CC(=O)O
Broken: C-O in CC(=O)OCNC(=O)CF 357, S-H in S 380
Formed: C-S in O=C(CF)NCS 287, O-H in CC(=O)O 457
ΔH = 737 - 744 = -7 kJ/mol